## Conformers (computed, isolated molecules, atoms numbered as in the SMILES, hydrogens last, ±0.4 kJ/mol)

### CS[C@@H]1CC[C@@]2(NCc3cnccn3)c3cccnc3S[C@H]2C1

conformer,shape,energy above the lowest (kJ/mol)
1,C1-S2-C3-C4 -167°; C5-C6-N7-C8 -177°; C6-N7-C8-C9 -65°; N7-C8-C9-C10 108°; S2 on C3 equatorial; N7 on C6 axial; C15 on C6 equatorial; S21 on C22 axial,0.0
2,C1-S2-C3-C4 -71°; C5-C6-N7-C8 176°; C6-N7-C8-C9 -160°; N7-C8-C9-C10 98°; S2 on C3 equatorial; N7 on C6 axial; C15 on C6 equatorial; S21 on C22 axial,7.0
3,C1-S2-C3-C4 -166°; C5-C6-N7-C8 -177°; C6-N7-C8-C9 169°; N7-C8-C9-C10 134°,9.1
4,C1-S2-C3-C4 70°; C5-C6-N7-C8 -179°; C6-N7-C8-C9 170°; N7-C8-C9-C10 125°,10.3
5,C1-S2-C3-C4 -162°; C5-C6-N7-C8 71°; C6-N7-C8-C9 -178°; N7-C8-C9-C10 72°,12.0

### CS[C@@H]1CC[C@]2(NCc3cnccn3)c3cccnc3S[C@@H]2C1

conformer,shape,energy above the lowest (kJ/mol)
1,C1-S2-C3-C4 178°; C5-C6-N7-C8 -177°; C6-N7-C8-C9 168°; N7-C8-C9-C10 137°,0.0
2,C1-S2-C3-C4 -72°; C5-C6-N7-C8 -76°; C6-N7-C8-C9 82°; N7-C8-C9-C10 50°,0.2
3,C1-S2-C3-C4 -83°; C5-C6-N7-C8 173°; C6-N7-C8-C9 167°; N7-C8-C9-C10 -35°; S2 on C3 axial; N7 on C6 axial; C15 on C6 equatorial; S21 on C22 axial,2.4
4,C1-S2-C3-C4 178°; C5-C6-N7-C8 175°; C6-N7-C8-C9 -83°; N7-C8-C9-C10 145°,2.6
5,C1-S2-C3-C4 56°; C5-C6-N7-C8 -76°; C6-N7-C8-C9 82°; N7-C8-C9-C10 51°,5.1

### CS[C@@H]1CC[C@]2(NCc3cnccn3)c3cccnc3S[C@H]2C1

conformer,shape,energy above the lowest (kJ/mol)
1,C1-S2-C3-C4 -169°; C5-C6-N7-C8 -75°; C6-N7-C8-C9 -86°; N7-C8-C9-C10 151°; S2 on C3 axial; N7 on C6 axial; C15 on C6 equatorial; S21 on C22 equatorial,0.0
2,C1-S2-C3-C4 -171°; C5-C6-N7-C8 -77°; C6-N7-C8-C9 84°; N7-C8-C9-C10 59°; S2 on C3 axial; N7 on C6 axial; C15 on C6 equatorial; S21 on C22 equatorial,1.3
3,C1-S2-C3-C4 -71°; C5-C6-N7-C8 -79°; C6-N7-C8-C9 81°; N7-C8-C9-C10 59°; S2 on C3 axial; N7 on C6 axial; C15 on C6 equatorial; S21 on C22 equatorial,2.4
4,C1-S2-C3-C4 -71°; C5-C6-N7-C8 -65°; C6-N7-C8-C9 -162°; N7-C8-C9-C10 -141°; S2 on C3 axial; N7 on C6 axial; C15 on C6 equatorial; S21 on C22 equatorial,2.5
5,C1-S2-C3-C4 -68°; C5-C6-N7-C8 -72°; C6-N7-C8-C9 175°; N7-C8-C9-C10 -16°; S2 on C3 axial; N7 on C6 axial; C15 on C6 equatorial; S21 on C22 equatorial,4.6

### CSN1C[C@@H](OC(C)=O)CC1=O

conformer,shape,energy above the lowest (kJ/mol)
1,C1-S2-N3-C4 98°; C4-C5-O6-C7 -78°; C5-O6-C7-C8 180°,0.0
2,C1-S2-N3-C4 -101°; C4-C5-O6-C7 -78°; C5-O6-C7-C8 -179°,0.5
3,C1-S2-N3-C4 -102°; C4-C5-O6-C7 -168°; C5-O6-C7-C8 -179°,1.5
4,C1-S2-N3-C4 -97°; C4-C5-O6-C7 -73°; C5-O6-C7-C8 -179°,3.1
5,C1-S2-N3-C4 -95°; C4-C5-O6-C7 -168°; C5-O6-C7-C8 179°,3.9

### CC(=O)ON1CCC(S)CC1

conformer,shape,energy above the lowest (kJ/mol)
1,C1-C2-O4-N5 180°; C2-O4-N5-C6 122°; C7-C8-S9-H20 -63°; O4 on N5 equatorial; S9 on C8 equatorial,0.0
2,C1-C2-O4-N5 178°; C2-O4-N5-C6 -157°; C7-C8-S9-H20 178°; O4 on N5 equatorial; S9 on C8 axial,0.9
3,C1-C2-O4-N5 179°; C2-O4-N5-C6 123°; C7-C8-S9-H20 179°; O4 on N5 equatorial; S9 on C8 equatorial,2.0
4,C1-C2-O4-N5 -180°; C2-O4-N5-C6 -120°; C7-C8-S9-H20 -62°; O4 on N5 equatorial; S9 on C8 axial,4.4
5,C1-C2-O4-N5 0°; C2-O4-N5-C6 121°; C7-C8-S9-H20 177°; O4 on N5 equatorial; S9 on C8 equatorial,4.7

### CS(=O)(=O)/C=C/[C@@H](S)C=O

conformer,shape,energy above the lowest (kJ/mol)
1,C1-S2-C5-C6 110°; C5-C6-C7-S8 6°; C6-C7-S8-H17 67°; C6-C7-C9-O10 -15°,0.0
2,C1-S2-C5-C6 -109°; C5-C6-C7-S8 114°; C6-C7-S8-H17 62°; C6-C7-C9-O10 -7°,0.5
3,C1-S2-C5-C6 -116°; C5-C6-C7-S8 -122°; C6-C7-S8-H17 65°; C6-C7-C9-O10 -21°,1.6
4,C1-S2-C5-C6 112°; C5-C6-C7-S8 108°; C6-C7-S8-H17 64°; C6-C7-C9-O10 -15°,1.8
5,C1-S2-C5-C6 112°; C5-C6-C7-S8 116°; C6-C7-S8-H17 175°; C6-C7-C9-O10 137°,3.0

18
CS(=O)(=O)/C=C/[C@@H](S)C=O conformer 1, 0.0 kJ/mol
C -2.3686 -1.2256 1.0990
S -0.7747 -1.9000 0.7521
O -0.0104 -1.8720 1.9636
O -0.9605 -3.1269 0.0361
C -0.0843 -0.7398 -0.3726
C 0.9184 0.0380 0.0190
C 1.6572 1.0110 -0.8457
S 1.0208 1.2636 -2.5266
C 1.7543 2.3820 -0.2043
O 1.0838 2.7198 0.7372
H -2.9259 -1.1341 0.1707
H -2.8551 -1.9389 1.7607
H -2.2476 -0.2649 1.5907
H -0.4875 -0.7562 -1.3759
H 1.2578 -0.0340 1.0466
H 2.6785 0.6520 -1.0087
H -0.1195 1.8570 -2.1485
H 2.4631 3.0691 -0.6931

18
CS(=O)(=O)/C=C/[C@@H](S)C=O conformer 2, 0.5 kJ/mol
C -2.1903 -1.9202 0.7243
S -0.4271 -2.0016 0.7465
O -0.0304 -2.6186 1.9771
O 0.0055 -2.5334 -0.5111
C 0.0551 -0.3136 0.8290
C 0.6061 0.2738 -0.2294
C 1.1052 1.6771 -0.2215
S 2.9162 1.7646 -0.4400
C 0.4920 2.5293 -1.3132
O -0.2151 2.0866 -2.1819
H -2.5340 -2.9525 0.7235
H -2.5352 -1.4111 1.6202
H -2.5108 -1.4066 -0.1771
H -0.0829 0.1637 1.7905
H 0.7110 -0.2878 -1.1499
H 0.9333 2.1609 0.7419
H 2.9262 1.1955 -1.6526
H 0.7753 3.5938 -1.2761

18
CS(=O)(=O)/C=C/[C@@H](S)C=O conformer 3, 1.6 kJ/mol
C -1.3841 -2.2950 1.1234
S -1.5114 -1.4545 -0.4237
O -1.3832 -2.4300 -1.4652
O -2.6599 -0.5977 -0.3698
C -0.0645 -0.4572 -0.4537
C -0.2014 0.8674 -0.4548
C 0.8883 1.8836 -0.5495
S 0.8658 3.0066 0.8956
C 2.3231 1.4243 -0.6674
O 2.7298 0.3355 -0.3480
H -2.2397 -2.9653 1.1698
H -0.4585 -2.8636 1.1432
H -1.4238 -1.5664 1.9275
H 0.8755 -0.9837 -0.5147
H -1.2047 1.2738 -0.3900
H 0.6807 2.5620 -1.3812
H 1.1592 2.0526 1.7885
H 3.0088 2.2076 -1.0299

18
CS(=O)(=O)/C=C/[C@@H](S)C=O conformer 4, 1.8 kJ/mol
C -2.5893 -0.1588 -1.6499
S -1.0777 -1.0648 -1.5415
O -0.6233 -1.3203 -2.8758
O -1.2734 -2.1400 -0.6160
C 0.0314 0.0919 -0.8232
C 0.5003 -0.1022 0.4064
C 1.4707 0.8195 1.0594
S 0.6921 1.8053 2.3889
C 2.6402 0.1073 1.7077
O 2.6542 -1.0755 1.9299
H -2.4361 0.7198 -2.2703
H -2.9162 0.1090 -0.6495
H -3.3037 -0.8311 -2.1203
H 0.3221 0.9154 -1.4627
H 0.1791 -0.9705 0.9691
H 1.8480 1.5696 0.3629
H 0.4126 0.7577 3.1754
H 3.4691 0.7678 2.0096